Calculated isomers (isolated molecules, 298.15 K)

C15H13F4N3 (±1.3 kJ/mol):

isomer: enthalpy above the lowest of these (kJ/mol)
Fc1c(/C=C/c2cccc3c2CNCC3)n[nH]c1C(F)(F)F: 0.0
Fc1c(/C=C\c2cccc3c2CNCC3)n[nH]c1C(F)(F)F: 10.8

C10H12FN6OP (±1.2 kJ/mol):

CP(C)OCc1nncn1/C=C(\F)c1cncnn1: 0.0
CP(C)OCc1nncn1/C=C(/F)c1cncnn1: 21.6

C10H9N (±0.9 kJ/mol):

Cc1ccc(/C=C/C#N)cc1: 0.0
Cc1ccc(/C=C\C#N)cc1: 2.2

C11H24N4 (±1 kJ/mol):

CN(C)[C@@]12CNCC[C@@H]1CCC[C@H]2NN: 0.0
CN(C)[C@@]12CNCC[C@@H]1CCC[C@@H]2NN: 3.8
CN(C)[C@@]12CNCC[C@H]1CCC[C@H]2NN: 12.4
CN(C)[C@@]12CNCC[C@H]1CCC[C@@H]2NN: 12.5

C10H10BF3 (±3 kJ/mol):

C=CBCc1ccc(C(F)(F)F)cc1: 0.0
C=CCBc1ccc(C(F)(F)F)cc1: 3.7

C14H23NOS (±1.1 kJ/mol):

C[C@@H](C#N)O[C@@H]1CCS[C@@H](CCC2CCC2)C1: 0.0
C[C@@H](C#N)O[C@@H]1CCS[C@H](CCC2CCC2)C1: 5.2
C[C@@H](C#N)O[C@H]1CCS[C@H](CCC2CCC2)C1: 5.3
C[C@@H](C#N)O[C@H]1CCS[C@@H](CCC2CCC2)C1: 6.8

C9H12O2 (±2 kJ/mol):

CC(C)c1c(O)cccc1O: 0.0
COC(=O)C1=C[C@@H]2CC[C@H]1C2: 57.8
C=C/C=C(/C(=O)O)C1CCC1: 124.8
C=C(C)/C=C(/C(=O)O)C1CC1: 134.6
C=CC/C=C/[C@@H]1C[C@H]1C(=O)O: 140.6
O=C[C@@H]1C=CCC[C@H]1[C@H]1CO1: 191.6
C#CCCC(=O)[C@@H](O)C1CC1: 271.3
C#CC[C@@H](C=C)OC/C=C\O: 340.6

C12H12N2 (±3 kJ/mol):

Nc1ncccc1Cc1ccccc1: 0.0
Cc1nccc(Cc2ccccc2)n1: 21.0
CCc1cnc(-c2ccccc2)nc1: 22.9
CCc1ncc(-c2ccccc2)cn1: 25.8
Cc1cnc(Cc2ccccc2)nc1: 31.9
Cc1ncc(Cc2ccccc2)cn1: 32.9